Distorted molecules, calculated positions (Å), displacements from the relaxed shape (Å), forces (eV/Å, ±0.009) and work on the way back, half of force times distance (eV). Atoms in the order of the SMILES, hydrogens last

CC(=O)Nc1ccc(-c2ccc(C#N)cc2)[nH]1:

28
positions, displacements, forces, work
C 2.11 4.76 0.56 0.02 0.06 0.08 -4.05 -1.88 -8.02 0.42
C 1.42 3.34 0.42 -0.08 0.02 0.04 1.45 -0.15 4.85 -0.04
O 1.34 2.66 1.56 0.06 0.02 0.19 -0.42 1.79 -5.24 0.49
N 1.10 2.97 -0.82 -0.13 0.08 0.06 0.47 0.33 -1.22 0.05
C 0.61 1.75 -1.22 -0.06 0.10 -0.01 -0.72 -4.93 3.86 0.24
C 0.44 1.09 -2.35 0.07 -0.04 0.10 -0.07 3.15 -7.05 0.42
C -0.17 -0.15 -2.21 0.00 0.00 0.01 0.38 -0.86 2.28 -0.01
C -0.18 -0.39 -0.81 0.01 -0.02 0.05 -2.28 -4.24 -2.60 0.03
C -0.70 -1.53 0.02 -0.04 -0.02 0.11 0.67 -1.15 -6.74 0.37
C -0.82 -1.42 1.32 0.01 0.02 0.02 1.30 3.28 3.99 -0.08
C -1.28 -2.48 2.05 0.00 0.05 0.02 -0.91 -1.89 3.95 0.01
C -1.61 -3.72 1.47 -0.03 0.01 0.10 2.44 5.15 -3.56 0.19
C -2.08 -4.81 2.01 -0.03 0.05 -0.11 -3.79 -7.79 7.65 0.56
N -2.48 -5.68 2.75 -0.06 0.09 0.03 1.49 3.09 -3.31 -0.04
C -1.41 -3.87 0.10 0.01 -0.06 0.11 -0.11 1.25 -4.67 0.29
C -0.98 -2.76 -0.71 -0.01 -0.04 0.02 -1.44 0.55 10.99 -0.11
N 0.31 0.62 -0.28 -0.02 -0.13 -0.02 3.88 9.90 6.55 0.75
H 2.91 4.61 1.06 -0.10 -0.03 0.00 5.13 -0.37 3.43 0.25
H 1.40 5.40 0.88 0.01 0.07 -0.16 -1.94 2.07 1.87 0.09
H 2.30 5.18 -0.55 0.01 0.03 -0.07 0.07 -1.01 2.42 0.10
H 1.40 3.52 -1.66 -0.04 0.03 -0.01 -0.32 -0.30 1.57 0.01
H 0.62 1.69 -3.41 0.10 0.07 -0.01 -0.61 -1.90 2.65 0.11
H -0.58 -0.83 -2.88 -0.05 0.00 0.09 -0.36 -0.69 -1.49 0.06
H -0.40 -0.38 1.76 0.22 0.14 -0.07 -1.56 -2.86 -0.37 0.36
H -1.39 -2.47 3.22 0.01 -0.01 0.12 0.26 0.38 -2.36 0.14
H -1.75 -4.76 -0.51 -0.09 -0.02 0.01 0.65 0.81 1.42 0.03
H -0.80 -2.75 -1.62 0.04 0.05 0.18 1.27 -0.50 -7.79 0.69
H 0.55 0.93 0.79 0.04 0.00 0.07 -0.89 -1.21 -3.04 0.12

Sum of the work: 5.51 eV. Energy above the relaxed shape: 5.47 eV

CP(C)/C=C/[C@H](O)c1ccccc1:

28
positions, displacements, forces, work
C -1.07 3.15 1.37 0.06 0.01 0.01 -4.00 3.46 -2.69 0.12
P -1.96 1.68 1.70 0.10 0.10 0.04 -3.20 -2.51 -2.48 0.34
C -3.82 2.24 1.04 -0.11 0.12 -0.02 0.12 -5.47 4.31 0.38
C -1.71 0.73 0.06 -0.21 0.08 -0.15 3.71 -7.68 11.43 1.55
C -0.83 -0.56 0.33 0.05 -0.03 0.03 -4.49 6.34 -5.07 0.28
C -0.34 -1.36 -0.85 0.01 -0.06 0.03 -2.42 3.19 -0.69 0.12
O -1.00 -2.56 -0.88 -0.07 0.03 0.04 8.20 -3.28 -0.56 0.35
C 1.08 -1.35 -0.85 -0.07 0.09 -0.06 2.10 -8.38 1.86 0.51
C 1.87 -0.33 -0.88 -0.07 -0.03 0.05 0.63 3.85 -1.33 0.11
C 3.22 -0.55 -0.84 -0.10 -0.16 -0.01 3.89 6.29 -0.64 0.69
C 3.88 -1.67 -0.58 -0.05 -0.04 0.01 -0.81 -3.44 0.08 -0.09
C 3.15 -2.89 -0.48 0.01 -0.13 -0.03 -2.04 4.59 -0.47 0.30
C 1.80 -2.64 -0.60 0.05 0.03 -0.05 -3.83 -2.46 0.20 0.14
H -1.60 3.93 2.03 -0.12 0.03 -0.04 1.47 -0.93 -0.85 0.09
H -1.31 3.49 0.23 -0.04 -0.02 -0.12 0.96 -0.61 2.62 0.17
H -0.07 2.99 1.54 0.00 0.02 0.00 2.39 0.15 0.46 0.00
H -4.14 2.82 1.88 -0.04 -0.06 0.15 -0.54 1.38 -0.73 0.09
H -3.65 2.39 0.04 0.00 -0.14 -0.01 -0.22 1.58 -2.12 0.10
H -4.56 1.21 1.14 -0.17 -0.07 0.08 2.31 2.73 -0.36 0.31
H -1.54 1.01 -0.81 0.11 -0.08 -0.03 0.74 3.23 -8.20 -0.03
H -0.76 -0.90 1.27 -0.05 0.09 0.00 0.42 -1.38 3.26 0.07
H -0.55 -0.81 -1.81 0.05 -0.07 -0.02 -0.52 0.05 0.66 0.02
H -1.84 -2.45 -0.83 0.04 0.03 0.04 -7.99 1.32 0.53 0.13
H 1.46 0.65 -1.09 -0.02 -0.01 0.02 0.34 0.13 0.19 0.00
H 3.88 0.48 -1.05 -0.05 -0.01 -0.11 -1.66 -2.91 0.75 -0.01
H 4.88 -1.84 -0.43 -0.12 -0.14 0.08 2.42 0.82 -0.05 0.20
H 3.56 -3.80 -0.27 -0.04 -0.08 -0.01 0.88 -2.10 0.43 -0.06
H 1.12 -3.58 -0.44 -0.01 -0.03 0.01 1.14 2.03 -0.54 0.04

Sum of the work: 5.90 eV. Energy above the relaxed shape: 6.48 eV

FCCBC(F)(F)F:

13
positions, displacements, forces, work
F -2.95 0.36 0.77 0.00 -0.01 0.04 -0.88 -0.03 -0.29 0.01
C -1.65 0.72 0.93 -0.03 0.03 0.00 0.76 -2.31 -0.99 0.05
C -0.74 -0.10 0.02 0.01 -0.01 0.04 -2.33 0.97 -2.25 0.06
B 0.70 0.23 0.03 -0.07 0.07 -0.06 2.51 -0.67 1.40 0.15
C 1.75 -0.61 -0.90 -0.03 0.01 -0.03 0.14 -0.96 -0.97 -0.01
F 1.17 -1.55 -1.77 -0.02 -0.10 -0.02 0.53 1.92 0.74 0.11
F 2.62 -1.37 -0.22 -0.02 0.00 -0.07 -0.26 0.37 0.51 0.02
F 2.52 0.27 -1.60 0.01 0.03 0.00 -0.78 -0.61 -0.17 0.01
H -1.54 1.74 0.80 -0.03 -0.03 0.03 0.10 1.93 -0.44 0.04
H -1.37 0.45 1.89 0.01 -0.01 -0.08 0.34 -0.17 2.08 0.08
H -1.04 0.10 -1.08 0.00 0.00 -0.02 0.24 -0.25 1.19 0.01
H -0.93 -1.17 0.09 -0.01 0.00 -0.01 0.07 -0.09 0.20 0.00
H 1.26 0.88 0.92 -0.02 -0.03 0.06 -0.43 -0.11 -1.01 0.02

Sum of the work: 0.55 eV. Energy above the relaxed shape: 0.54 eV

C=CO[C@H](/C=C/[S@@](C)=O)CF:

22
positions, displacements, forces, work
C -2.16 -0.52 -1.06 0.00 0.00 0.00 0.10 0.02 0.12 0.00
C -1.62 -1.60 -0.48 0.00 0.00 0.00 0.02 0.37 -0.03 0.00
O -0.84 -1.65 0.62 0.00 0.00 0.00 1.11 -2.09 -0.52 0.00
C -0.48 -0.55 1.34 0.19 -0.10 -0.01 -7.48 3.98 0.27 0.91
C 0.38 0.45 0.76 0.00 0.00 0.00 1.86 -0.15 -0.55 0.00
C 1.19 0.10 -0.22 0.00 0.00 0.00 0.39 0.39 -0.42 0.00
S 2.42 1.25 -0.78 0.00 0.00 0.00 -0.17 -0.03 -0.13 0.00
C 1.76 1.43 -2.44 0.00 0.00 0.00 0.06 0.07 -0.03 0.00
O 2.17 2.53 -0.08 0.00 0.00 0.00 -0.01 -0.02 0.02 0.00
C -0.26 -0.85 2.75 0.00 0.00 0.00 1.41 -1.13 1.00 0.00
F -1.32 -1.45 3.40 0.00 0.00 0.00 0.01 0.20 -0.47 0.00
H -2.79 -0.67 -1.93 0.00 0.00 0.00 -0.03 -0.03 0.00 0.00
H -2.01 0.49 -0.70 0.00 0.00 0.00 0.04 0.00 0.00 0.00
H -1.77 -2.59 -0.88 0.00 0.00 0.00 0.00 0.01 0.10 0.00
H -1.62 0.08 1.41 0.00 0.00 0.00 2.57 -1.12 -0.04 0.00
H 0.48 1.45 1.18 0.00 0.00 0.00 -0.19 -0.15 0.13 0.00
H 1.18 -0.87 -0.70 0.00 0.00 0.00 0.07 -0.04 0.06 0.00
H 2.40 2.12 -2.97 0.00 0.00 0.00 -0.01 0.01 -0.02 0.00
H 1.76 0.46 -2.93 0.00 0.00 0.00 0.00 -0.01 0.00 0.00
H 0.74 1.82 -2.36 0.00 0.00 0.00 0.01 0.00 0.01 0.00
H 0.56 -1.56 2.71 0.00 0.00 0.00 0.25 -0.29 0.77 0.00
H 0.04 0.03 3.33 0.00 0.00 0.00 -0.03 0.02 -0.23 0.00

Sum of the work: 0.91 eV. Energy above the relaxed shape: 1.07 eV

N/N=C/C=C/B(O)O:

15
positions, displacements, forces, work
N 2.05 -2.62 1.73 0.00 0.00 0.00 -0.27 0.26 -0.12 0.00
N 1.44 -2.01 0.66 0.00 0.00 0.00 1.77 -3.20 -1.39 0.00
C 0.80 -0.98 0.80 0.00 -0.05 -0.10 -0.75 3.35 5.49 0.36
C 0.07 -0.26 -0.15 0.00 0.00 0.00 -0.65 0.16 -1.95 0.00
C -0.61 0.88 0.03 0.00 0.00 0.00 0.14 -0.11 0.24 0.00
B -1.38 1.59 -1.11 0.00 0.00 0.00 -0.04 0.00 -0.08 0.00
O -1.39 1.01 -2.35 0.00 0.00 0.00 0.02 0.00 0.05 0.00
O -2.02 2.76 -0.82 0.00 0.00 0.00 0.03 -0.03 0.02 0.00
H 2.31 -1.99 2.48 0.00 0.00 0.00 -0.04 0.13 0.02 0.00
H 2.83 -3.17 1.41 0.00 0.00 0.00 -0.03 0.03 -0.04 0.00
H 0.77 -0.50 1.91 0.00 0.00 0.00 0.01 -0.77 -1.96 0.00
H 0.11 -0.74 -1.13 0.00 0.00 0.00 -0.19 0.17 -0.26 0.00
H -0.61 1.32 1.02 0.00 0.00 0.00 0.01 -0.01 0.02 0.00
H -1.88 1.49 -3.02 0.00 0.00 0.00 -0.01 0.01 -0.02 0.00
H -2.49 3.17 -1.55 0.00 0.00 0.00 0.00 0.00 0.00 0.00

Sum of the work: 0.36 eV. Energy above the relaxed shape: 0.37 eV